Proton affinities, computed (gas phase, 298.15 K, ±0.5 kcal/mol):

COC(=O)CC(O)CP(C)(C)=O:

ion formed: atom, proton affinity (kcal/mol)
- COC(=O)CC(O)CP(C)(C)=[OH+]: O, 229.6

NC(=O)C1NCCO1:

- NC(=O)C1[NH2+]CCO1: N, 222.8
- NC(=[OH+])C1NCCO1: O, 216.9
- NC(=O)C1NCC[OH+]1: O, 204.9

NC(=O)c1nccc(S)n1:

- NC(=O)c1nc(S)cc[nH+]1: N, 222.7
- NC(=O)c1nccc(S)[nH+]1: N, 218.9
- NC(=[OH+])c1nccc(S)n1: O, 218.8
- NC(=O)c1nccc([SH2+])n1: S, 176.6

COc1cccc(C(=O)NCS)c1:

- COc1cccc(C(=[OH+])NCS)c1: O, 215.2
- C[OH+]c1cccc(C(=O)NCS)c1: O, 185.4